Reaction enthalpies from bond strengths, computed (gas phase, 298.15 K, bond dissociation enthalpies in kJ/mol, machine-learned potential, ±2 kJ/mol)

O=CCC(=O)C(=O)CO + OO -> O + O=C(O)CC(=O)C(=O)CO: ΔH -370.0 kJ/mol
  broken: H-C in O=CCC(=O)C(=O)CO 376.6, O-O in OO 209.5
  formed: H-O in O 496.4, C-O in O=C(O)CC(=O)C(=O)CO 459.7

C#CCC(=O)C(=O)O + [H][H] -> O + C#CCC(=O)C=O: ΔH 19.4 kJ/mol
  broken: O-C in C#CCC(=O)C(=O)O 446.9, H-H in [H][H] 435.4
  formed: O-H in O 496.4, C-H in C#CCC(=O)C=O 366.5

C=C(C)CC(=O)C(=O)O + N -> C=C(C)CC(N)=O + O=CO: ΔH -40.7 kJ/mol
  broken: C-C in C=C(C)CC(=O)C(=O)O 337.4, N-H in N 448.6
  formed: C-N in C=C(C)CC(N)=O 415.1, C-H in O=CO 411.6